## Computed vibrations of C=C/C=C(/CCl)C(=O)c1ccc(F)cc1, C12H10ClFO (isolated molecules, harmonic)

Frequencies (harmonic, cm-1): 27, 46, 56, 67, 98, 121, 158, 180, 251, 259, 286, 307, 353, 390, 423, 425, 495, 525, 543, 603, 638, 665, 698, 715, 735, 800, 835, 836, 870, 903, 930, 944, 974, 977, 993, 1003, 1021, 1032, 1113, 1153, 1173, 1176, 1231, 1269, 1278, 1292, 1320, 1328, 1333, 1391, 1442, 1462, 1481, 1547, 1636, 1639, 1650, 1692, 1713, 3101, 3138, 3149, 3171, 3182, 3202, 3206, 3220, 3221, 3248
Zero-point energy: 493 kJ/mol
Entropy at 298.15 K (vibrations below 60 cm^-1 counted as 60): 503.3 J/(mol K)
Rotational constants (GHz): 0.696, 0.338, 0.288